Calculated positions (bohr), relaxed molecules. Atoms in no particular order

atom x y z
H1 7.728 0.832 -1.429
H2 3.035 4.187 -4.954
H3 1.457 5.747 -2.462
C4 6.027 -0.267 -1.818
C5 -5.660 -3.046 2.852
H6 6.062 -0.790 -3.811
H7 -2.776 -0.789 4.302
H8 -5.251 1.886 0.946
O9 -6.085 -4.091 4.852
C10 0.286 -2.779 -0.431
H11 1.346 3.413 2.887
H12 -2.499 2.740 -2.547
C13 -3.637 0.671 0.618
H14 3.052 0.622 3.539
Si15 3.141 1.607 -1.031
H16 -6.698 -2.532 -0.856
C17 -1.230 -3.275 1.522
H18 -1.056 -5.041 2.542
H19 -8.686 -4.425 0.929
H20 4.679 3.476 2.962
C21 3.044 2.348 2.411
C22 3.093 4.583 -2.931
H23 6.130 -1.996 -0.701
C24 -2.099 1.143 -1.329
C25 0.234 -0.347 -1.870
C26 -3.263 -1.491 2.419
H27 0.387 -0.718 -3.903
N28 -7.232 -3.213 0.830
H29 4.783 5.706 -2.563
H30 1.689 -4.167 -0.976

Bonds of each atom but hydrogen, with their lengths:
C4: H1 2.062, H6 2.061, Si15 3.530, H23 2.061
C5: O9 2.296, C26 2.890, N28 2.567
O9: C5 2.296
C10: C17 2.522, C25 2.826, H30 2.047
C13: H8 2.047, C24 2.526, C26 2.839
Si15: C4 3.530, C21 3.522, C22 3.531, C25 3.602
C17: C10 2.522, H18 2.047, C26 2.850
C21: H11 2.060, H14 2.062, Si15 3.522, H20 2.061
C22: H2 2.062, H3 2.062, Si15 3.531, H29 2.062
C24: H12 2.048, C13 2.526, C25 2.821
C25: C10 2.826, Si15 3.602, C24 2.821, H27 2.072
C26: C5 2.890, H7 2.068, C13 2.839, C17 2.850
N28: C5 2.567, H16 1.895, H19 1.895

Double bonds: C5=O9, C10=C17, C13=C24

SMILES: C[Si](C)(C)[C@@H]1C=C[C@@H](C(N)=O)C=C1

Atoms in the order of the SMILES: C4, Si15, C22, C21, C25, C24, C13, C26, C5, N28, O9, C17, C10


atom x y z
N1 -3.683 -4.788 1.935
C2 -1.852 -1.336 -1.100
H3 2.965 1.502 3.670
C4 2.177 0.654 -0.026
H5 3.320 -1.480 3.000
H6 4.027 1.168 -0.798
N7 2.230 0.053 2.666
H8 -3.860 2.298 -1.072
C9 1.049 -1.580 -1.455
H10 -2.794 -1.593 -2.912
C11 -2.305 1.382 -0.090
H12 0.400 3.423 -2.407
C13 -2.874 -3.257 0.599
H14 -2.763 1.302 1.909
H15 1.768 -3.389 -0.788
H16 0.467 4.329 0.800
C17 0.224 2.728 -0.472
H18 1.505 -1.417 -3.457

Bonds of each atom but hydrogen, with their lengths:
N1: C13 2.187
C2: C9 2.933, H10 2.058, C11 2.935, C13 2.761
C4: H6 2.069, N7 2.759, C9 2.882, C17 2.884
N7: H3 1.910, C4 2.759, H5 1.910
C9: C2 2.933, C4 2.882, H15 2.058, H18 2.060
C11: C2 2.935, H8 2.055, H14 2.052, C17 2.890
C13: N1 2.187, C2 2.761
C17: C4 2.884, C11 2.890, H12 2.064, H16 2.059

Triple bond: N1#C13

SMILES: N#C[C@H]1CC[C@@H](N)C1

Atoms in the order of the SMILES: N1, C13, C2, C11, C17, C4, N7, C9